Distorted molecules, computed positions (pm) and forces (nN, ±0.014). Atoms in the order of the SMILES, hydrogens last

# C=C(/C=C/S)[C@H]1CO1

Energy above the relaxed shape: 32 zJ

16
positions, forces
C -168.5 -120.0 -3.4 0.210 -1.157 -1.187
C -51.6 -55.7 9.2 -1.504 0.738 0.711
C 60.9 -83.8 -76.2 2.769 2.102 0.905
C 178.1 -11.9 -71.7 -2.795 -2.329 -0.792
S 315.1 -41.0 -171.5 1.487 0.695 -0.157
C -40.3 52.4 113.4 3.324 -2.680 0.490
C -89.2 184.5 91.9 -0.041 4.283 1.369
O -154.5 96.0 182.1 -1.076 -0.784 -0.042
H -252.3 -98.0 59.3 -0.383 0.252 0.435
H -181.2 -198.0 -79.5 0.134 0.592 0.588
H 53.7 -166.0 -144.4 -0.218 -0.512 -0.459
H 193.0 70.9 -6.5 -0.075 0.766 0.711
H 271.9 -147.5 -236.4 -0.476 -0.599 -0.262
H 48.6 38.6 178.0 -0.844 0.334 -0.479
H -143.5 206.2 1.6 -0.192 0.058 -0.314
H -47.1 273.8 146.9 -0.322 -1.758 -1.514

# COC(=O)C/C=C/c1cccs1

Energy above the relaxed shape: 637 zJ

22
positions, forces
C -303.5 -328.5 181.9 6.753 -4.824 -5.433
O -261.9 -254.5 65.9 -0.943 2.726 -2.287
C -139.2 -202.3 64.4 2.375 -4.774 9.309
O -68.5 -224.4 169.7 -2.412 2.314 -6.246
C -96.4 -131.9 -56.4 -13.412 -0.795 -5.603
C 8.6 -49.6 -41.3 10.835 9.416 -0.180
C 21.9 88.6 -67.1 -6.782 -5.390 0.020
C 136.4 170.5 -63.3 0.963 -1.905 -0.834
C 129.6 296.4 -107.5 16.910 -2.163 4.740
C 272.6 367.5 -91.2 -0.060 -6.724 1.442
C 367.1 269.2 -48.1 -8.458 0.560 -2.518
S 298.1 100.7 -29.5 -0.794 5.110 -0.334
H -287.1 -280.8 270.3 0.264 2.349 3.597
H -226.8 -416.8 170.7 -2.890 1.711 1.814
H -398.5 -359.1 155.8 -3.128 -0.830 0.046
H -197.3 -55.1 -83.7 3.848 -3.454 1.103
H -98.6 -198.4 -151.8 0.445 1.124 2.776
H 102.3 -99.3 -16.9 0.200 0.102 0.368
H -78.2 140.8 -96.4 2.999 -1.240 0.802
H 67.7 361.0 -133.2 -10.572 7.347 -3.586
H 302.3 473.5 -100.2 -0.935 -1.244 -0.173
H 461.1 288.4 -17.2 4.790 0.587 1.180